## Geometry and vibrations of CC(=O)CC[C@H](C(=O)O)c1ccc(C#N)cc1, C13H13NO3, calculated (gas phase, Å, at the energy minimum)

Frequencies (harmonic, cm-1): 20, 35, 43, 46, 60, 92, 115, 125, 135, 150, 195, 246, 277, 301, 334, 399, 409, 445, 454, 465, 522, 549, 568, 600, 608, 644, 665, 684, 741, 768, 792, 801, 846, 860, 863, 947, 956, 980, 996, 998, 1001, 1041, 1077, 1116, 1132, 1164, 1195, 1199, 1211, 1222, 1225, 1259, 1286, 1317, 1332, 1366, 1380, 1389, 1412, 1417, 1452, 1456, 1474, 1486, 1488, 1546, 1612, 1658, 1770, 1808, 2281, 3032, 3042, 3060, 3072, 3108, 3113, 3122, 3164, 3184, 3186, 3209, 3210, 3764
Zero-point energy: 148.3 kcal/mol
Entropy at 298.15 K (vibrations below 60 cm^-1 counted as 60): 551.9 J/(mol K)
Rotational constants (GHz): 0.562, 0.339, 0.244

30
CC(=O)CC[C@H](C(=O)O)c1ccc(C#N)cc1 C13H13NO3
C -0.8047 -3.0363 1.7531
C 0.1691 -2.5650 0.7060
O 0.2087 -3.0606 -0.4004
C 1.0871 -1.4321 1.1098
C 1.9035 -0.8400 -0.0274
C 1.0490 -0.2418 -1.1518
C 1.9275 0.5105 -2.1259
O 2.9481 1.0849 -1.8468
O 1.4125 0.5022 -3.3686
C -0.0097 0.7016 -0.6219
C -1.3546 0.3388 -0.6714
C -2.3330 1.1693 -0.1413
C -1.9651 2.3811 0.4437
C -2.9695 3.2451 0.9935
N -3.7794 3.9421 1.4404
C -0.6208 2.7573 0.4923
C 0.3477 1.9182 -0.0368
H -1.5565 -2.2611 1.9106
H -0.3009 -3.1935 2.7063
H -1.2893 -3.9508 1.4265
H 0.4847 -0.6682 1.6085
H 1.7562 -1.8254 1.8805
H 2.5428 -1.6100 -0.4595
H 2.5574 -0.0617 0.3655
H 0.5529 -1.0412 -1.6969
H 2.0037 1.0369 -3.9142
H -1.6352 -0.6006 -1.1291
H -3.3754 0.8887 -0.1814
H -0.3460 3.7006 0.9410
H 1.3890 2.2110 -0.0045